Conformers of C=C[C@H](N/C=C\S)c1ccc(N)cc1 (calculated, gas phase, atoms numbered as in the SMILES, hydrogens last, from a machine-learned potential, ±0.4 kJ/mol)

conformer	shape	ΔE (kJ/mol)
1	C1-C2-C3-N4 -122°; C2-C3-N4-C5 61°; C3-N4-C5-C6 154°; C5-C6-S7-H22 81°; C2-C3-C8-C9 -100°	0.00
2	C1-C2-C3-N4 11°; C2-C3-N4-C5 -176°; C3-N4-C5-C6 -152°; C5-C6-S7-H22 -86°; C2-C3-C8-C9 -115°	0.22
3	C1-C2-C3-N4 -119°; C2-C3-N4-C5 176°; C3-N4-C5-C6 -153°; C5-C6-S7-H22 116°; C2-C3-C8-C9 -96°	0.63
4	C1-C2-C3-N4 -117°; C2-C3-N4-C5 -66°; C3-N4-C5-C6 152°; C5-C6-S7-H22 86°; C2-C3-C8-C9 -20°	3.77